Computed conformers of CS[C@@H]1C(=O)NC(=O)[C@@H]1O (isolated molecules, atoms numbered as in the SMILES, hydrogens last, ±0.1 kcal/mol):

conformer: shape | ΔE (kcal/mol)
1: C1-S2-C3-C4 -65°; C7-C9-O10-H17 25° | 0.00
2: C1-S2-C3-C4 47°; C7-C9-O10-H17 -102° | 1.25
3: C1-S2-C3-C4 -169°; C7-C9-O10-H17 20°; hydrogen bond O10-H···O8 2.29 Å | 1.49
4: C1-S2-C3-C4 59°; C7-C9-O10-H17 37° | 1.52
5: C1-S2-C3-C4 39°; C7-C9-O10-H17 -160° | 1.73